Vibrations of COC(CNC(C)=O)(OC)C(C)(C)C, C10H21NO3, computed (isolated molecules, harmonic)

Harmonic vibrations (cm^-1): 46, 58, 60, 79, 95, 120, 145, 188, 211, 216, 235, 242, 250, 270, 272, 294, 310, 322, 338, 355, 379, 418, 426, 472, 489, 508, 563, 614, 644, 650, 730, 831, 869, 943, 953, 954, 965, 1005, 1030, 1045, 1046, 1060, 1094, 1100, 1139, 1164, 1181, 1188, 1196, 1224, 1234, 1265, 1267, 1286, 1297, 1310, 1396, 1401, 1405, 1411, 1433, 1470, 1480, 1482, 1484, 1492, 1494, 1497, 1500, 1507, 1513, 1516, 1518, 1529, 1530, 1534, 1560, 1737, 3028, 3031, 3038, 3040, 3050, 3056, 3077, 3104, 3106, 3109, 3113, 3123, 3125, 3127, 3134, 3139, 3141, 3146, 3147, 3155, 3661
Zero-point energy: 194.7 kcal/mol
Entropy at 298.15 K (vibrations below 60 cm^-1 counted as 60): 545.6 J/(mol K)
Rotational constants (GHz): 1.122, 0.442, 0.414